**Isomers (calculated, isolated molecules, 298.15 K)**

C6H4F3NO3 (±0.6 kcal/mol):

| isomer | ΔH relative to the lowest isomer listed (kcal/mol) |
| --- | --- |
| O=C(OCC(F)(F)F)c1ccon1 | 0.0 |
| O=C(COC(F)(F)F)c1ccon1 | 8.2 |

C5H10N2O3 (±0.2 kcal/mol):

| isomer | ΔH relative to the lowest isomer listed (kcal/mol) |
| --- | --- |
| N/C=N\OC(=O)CCCO | 0.0 |
| N/C=N/OC(=O)CCCO | 5.0 |

C4H9NO (±0.16 kcal/mol):

| isomer | ΔH relative to the lowest isomer listed (kcal/mol) |
| --- | --- |
| C/C=N\CCO | 2.8 |
| C/C=N/CCO | 0.0 |

C5H8N2 (±0.17 kcal/mol):

| isomer | ΔH relative to the lowest isomer listed (kcal/mol) |
| --- | --- |
| N#C/C=C/CCN | 0.5 |
| N#C/C=C\CCN | 0.0 |

C3H4Cl2O (±0.16 kcal/mol):

| isomer | ΔH relative to the lowest isomer listed (kcal/mol) |
| --- | --- |
| Cl/C=C/OCCl | 0.6 |
| Cl/C=C\OCCl | 0.0 |

C16H28O (±0.3 kcal/mol):

| isomer | ΔH relative to the lowest isomer listed (kcal/mol) |
| --- | --- |
| CC(C)[C@H]1C[C@H](C(C)C)[C@@]23CCC[C@@H]2CO[C@@H]13 | 0.0 |
| CC(C)[C@H]1C[C@H](C(C)C)[C@]23CCC[C@H]2CO[C@@H]13 | 16.9 |
| CC(C)[C@H]1C[C@H](C(C)C)[C@@]23CCC[C@@H]2CO[C@H]13 | 10.8 |
| CC(C)[C@H]1C[C@H](C(C)C)[C@@]23CCC[C@H]2CO[C@H]13 | 53.1 |